**Computed geometry of C[C@H]1O[C@H]2CCCC[C@H]2C[C@@H]1C(C)(C)C, C14H26O (gas phase, Å, at the energy minimum)**

41
C14H26O
C 1.6840 -1.8916 -1.8387
C 0.6703 -1.2660 -0.8997
O 1.1955 -1.5655 0.3913
C 0.3445 -1.2844 1.4977
C 1.2790 -1.0164 2.6683
C 0.5441 -0.5021 3.8980
C -0.2187 0.7695 3.5485
C -1.2192 0.4807 2.4369
C -0.5842 -0.1127 1.1781
C 0.1939 0.8792 0.3192
C 0.5091 0.2655 -1.0650
C -0.5032 0.7279 -2.1538
C -0.2953 -0.0001 -3.4831
C -1.9620 0.5239 -1.7375
C -0.2759 2.2190 -2.4220
H 1.4146 -1.7796 -2.8831
H 2.6541 -1.4224 -1.6757
H 1.7784 -2.9518 -1.6117
H -0.3018 -1.7631 -1.0205
H -0.2640 -2.1730 1.7184
H 2.0110 -0.2711 2.3487
H 1.8346 -1.9297 2.8831
H -0.1608 -1.2572 4.2597
H 1.2538 -0.3190 4.7054
H 0.4889 1.5401 3.2298
H -0.7405 1.1597 4.4234
H -1.7702 1.3839 2.1643
H -1.9571 -0.2301 2.8223
H -1.4035 -0.4988 0.5697
H -0.3753 1.8026 0.2138
H 1.1247 1.1470 0.8210
H 1.4869 0.6396 -1.3871
H -0.9527 0.4335 -4.2384
H -0.5345 -1.0605 -3.4099
H 0.7315 0.1010 -3.8365
H -2.1900 -0.5288 -1.5659
H -2.6183 0.8756 -2.5351
H -2.2132 1.0813 -0.8355
H 0.7416 2.3951 -2.7745
H -0.4347 2.8279 -1.5331
H -0.9652 2.5709 -3.1909

Rotational constants (GHz): 1.039, 0.417, 0.336